# Isomers (computed, gas phase, 298.15 K)

## C3H6N2O3S (±0.19 kcal/mol)

| isomer | enthalpy above the lowest of these (kcal/mol) |
| --- | --- |
| C[S@@](=O)[C@@H]1N[C@@H]1[N+](=O)[O-] | 5.2 |
| C[S@@](=O)[C@H]1N[C@@H]1[N+](=O)[O-] | 0.9 |
| C[S@@](=O)[C@@H]1N[C@H]1[N+](=O)[O-] | 0.0 |
| C[S@@](=O)[C@H]1N[C@H]1[N+](=O)[O-] | 5.3 |

## C5H8F3NO2 (±0.2 kcal/mol)

| isomer | enthalpy above the lowest of these (kcal/mol) |
| --- | --- |
| OCC[C@@H]1N[C@H]1OC(F)(F)F | 0.0 |
| OCC[C@@H]1N[C@@H]1OC(F)(F)F | 0.6 |

## C6H10F3NO2 (±0.2 kcal/mol)

| isomer | enthalpy above the lowest of these (kcal/mol) |
| --- | --- |
| NC[C@@H](COC(F)(F)F)[C@@H]1CO1 | 0.0 |
| NC[C@@H](COC(F)(F)F)[C@H]1CO1 | 0.1 |

## C11H12ClN5O2 (±0.3 kcal/mol)

| isomer | enthalpy above the lowest of these (kcal/mol) |
| --- | --- |
| CN(C)c1c(Cc2nnon2)cccc1/C(Cl)=N/O | 0.0 |
| CN(C)c1c(Cc2nnon2)cccc1/C(Cl)=N\O | 2.8 |

## C14H19N5O3S (±0.3 kcal/mol)

| isomer | enthalpy above the lowest of these (kcal/mol) |
| --- | --- |
| CC/C(=N/c1nc(S(N)(=O)=O)co1)c1cncnc1C(C)(C)C | 0.0 |
| CC/C(=N\c1nc(S(N)(=O)=O)co1)c1cncnc1C(C)(C)C | 3.1 |

## C14H22NPS (±0.3 kcal/mol)

| isomer | enthalpy above the lowest of these (kcal/mol) |
| --- | --- |
| C#C[C@@]12CCCC[C@@H]1N[C@H](P(C)C)S[C@H]2C=C | 0.0 |
| C#C[C@@]12CCCC[C@@H]1N[C@@H](P(C)C)S[C@@H]2C=C | 4.8 |
| C#C[C@@]12CCCC[C@@H]1N[C@@H](P(C)C)S[C@H]2C=C | 2.5 |
| C#C[C@@]12CCCC[C@H]1N[C@@H](P(C)C)S[C@@H]2C=C | 2.4 |

## C16H19N3O4S (±1 kcal/mol)

| isomer | enthalpy above the lowest of these (kcal/mol) |
| --- | --- |
| NC(=O)[C@@H]1CS[C@H]2CCOC[C@]2(OCc2coc3ncncc23)C1 | 0.0 |
| CO[C@@H]1CCC[C@@H](S(=O)(=O)c2nccc(Oc3cccnc3)n2)C1 | 22.8 |
| CCSc1c(CO)cc(Oc2cc(C(=O)OC)ccn2)cc1NN | 19.5 |
| Nc1cccc2cnc(S(=O)(=O)[C@@H]3OCO[C@H]4CCCC[C@@H]43)nc12 | 5.0 |
| CC(C)(C)c1ccc(S(C)(=O)=O)cc1[C@@H](OC=O)c1ncncn1 | 3.3 |

## C14H19FOSi (±0.3 kcal/mol)

| isomer | enthalpy above the lowest of these (kcal/mol) |
| --- | --- |
| C=C(CO/C=C\c1ccc(F)cc1)[Si](C)(C)C | 0.0 |
| C=C(CO/C=C/c1ccc(F)cc1)[Si](C)(C)C | 1.5 |